Calculated acidities of CC(CCC#N)[N+](=O)[O-] (isolated molecules, 298.15 K, from a machine-learned potential, ±0.02 eV)

ion formed,atom,deprotonation enthalpy (eV)
C[C-](CCC#N)[N+](=O)[O-],C,14.959
CC(C[CH-]C#N)[N+](=O)[O-],C,15.601